Calculated conformers (gas phase, atoms numbered as in the SMILES, hydrogens last, ±0.4 kJ/mol):

C1C[C@H]2[C@@H]3CC[C@H]3CN[C@H]2C1

{"conformer": "1", "shape": "C2 on C3 equatorial; C5 on C4 equatorial; C6 on C7 equatorial; C11 on C10 axial", "energy_above_the_lowest_kj_per_mol": 0.00}
{"conformer": "2", "shape": "differs in other angles", "energy_above_the_lowest_kj_per_mol": 2.87}
{"conformer": "3", "shape": "differs in other angles", "energy_above_the_lowest_kj_per_mol": 3.27}

C1C[C@H]2[C@H]3CCNC[C@H]3CN[C@@H]2C1

{"conformer": "1", "shape": "C2 on C3 equatorial; C5 on C4 axial; C8 on C9 equatorial; C13 on C12 equatorial; C3 on C4 equatorial; C10 on C9 axial", "energy_above_the_lowest_kj_per_mol": 0.00}
{"conformer": "2", "shape": "differs in other angles", "energy_above_the_lowest_kj_per_mol": 25.06}